Calculated forces (hartree/bohr, ±0.00018) and positions (bohr), distorted molecules. Atoms in the order of the SMILES, hydrogens last

C[Si](C)(C)[C@H]1C(=O)OC[C@H]1Cl

Energy above the relaxed shape: 0.0098 hartree

atom,Fx (hartree/bohr),Fy (hartree/bohr),Fz (hartree/bohr),x (bohr),y (bohr),z (bohr)
C1,-0.0004,0.0004,0.0002,-0.046,3.824,-2.972
Si2,0.0004,-0.0009,-0.0001,0.803,0.626,-1.774
C3,-0.0001,0.0003,-0.0001,-0.521,-1.840,-3.900
C4,0.0001,-0.0004,0.0003,4.301,0.338,-1.433
C5,-0.0028,-0.0021,0.0054,-0.614,0.422,1.537
C6,0.0043,-0.0037,0.0053,-3.458,0.100,1.552
O7,-0.0004,0.0002,0.0009,-4.961,0.867,0.046
O8,-0.0010,-0.0114,0.0081,-4.171,-1.250,3.621
C9,0.0147,0.1159,-0.0479,-2.046,-1.889,5.257
C10,-0.0062,-0.0112,0.0091,0.262,-1.523,3.461
Cl11,0.0024,-0.0014,-0.0025,0.888,-4.545,2.045
H12,0.0000,-0.0001,-0.0001,0.736,4.122,-4.856
H13,0.0002,0.0000,0.0001,-2.093,4.024,-3.083
H14,0.0001,-0.0001,0.0000,0.683,5.316,-1.749
H15,0.0001,0.0000,0.0000,-2.580,-1.772,-3.881
H16,0.0001,0.0001,-0.0001,0.105,-1.490,-5.834
H17,0.0000,-0.0002,0.0002,0.077,-3.733,-3.363
H18,-0.0002,0.0002,-0.0001,4.848,-1.516,-0.721
H19,0.0001,0.0000,-0.0002,5.218,0.611,-3.259
H20,0.0001,0.0001,0.0000,5.046,1.769,-0.148
H21,0.0000,0.0003,0.0000,-0.272,2.292,2.370
H22,-0.0017,-0.0201,-0.0057,-1.942,-0.304,6.671
H23,-0.0097,-0.0660,0.0270,-2.254,-3.599,6.023
H24,0.0000,0.0000,0.0003,1.974,-1.003,4.460

CC[C@H]1CCC=C[C@H]1[Si](C)(C)C

Energy above the relaxed shape: 0.0591 hartree

atom,Fx (hartree/bohr),Fy (hartree/bohr),Fz (hartree/bohr),x (bohr),y (bohr),z (bohr)
C1,0.0104,-0.0051,0.0128,2.341,-2.311,-4.806
C2,0.0415,0.0157,-0.0053,2.083,0.299,-3.611
C3,0.0597,-0.0059,-0.0368,2.534,0.351,-0.707
C4,-0.0542,-0.0153,0.0495,2.841,3.052,0.105
C5,-0.0278,-0.0120,0.0299,3.997,3.198,2.717
C6,0.0244,0.0249,-0.0542,2.685,1.205,4.512
C7,0.0096,0.0199,-0.0271,1.293,-0.701,3.679
C8,0.0191,0.0236,-0.0060,0.704,-1.157,0.944
Si9,-0.0004,-0.0157,-0.0124,-2.748,-0.743,0.403
C10,-0.0589,-0.0271,0.0079,-4.216,-2.278,3.118
C11,-0.0664,0.0051,-0.0197,-3.672,2.545,0.328
C12,-0.0280,-0.0476,0.0466,-3.948,-2.288,-2.548
H13,-0.0034,0.0055,-0.0145,1.982,-2.371,-6.791
H14,-0.0057,-0.0009,0.0041,1.059,-3.668,-3.967
H15,-0.0038,0.0082,0.0012,4.234,-3.142,-4.538
H16,-0.0216,-0.0355,0.0244,3.427,1.802,-4.627
H17,-0.0347,0.0079,-0.0112,0.303,1.107,-3.901
H18,-0.0399,0.0088,0.0115,4.624,-0.490,-0.646
H19,0.0197,-0.0086,0.0023,0.915,3.983,0.128
H20,0.0375,0.0311,-0.0474,3.912,4.093,-1.075
H21,-0.0050,-0.0028,-0.0034,6.055,2.936,2.759
H22,0.0036,-0.0027,0.0021,3.620,5.087,3.483
H23,0.0068,0.0039,0.0430,3.257,1.245,6.369
H24,-0.0144,-0.0261,0.0253,0.619,-1.994,4.976
H25,-0.0044,-0.0321,-0.0011,1.264,-3.026,0.530
H26,0.0033,0.0019,0.0027,-3.926,-1.321,4.905
H27,0.0007,0.0147,-0.0021,-3.714,-4.311,3.363
H28,0.0422,0.0027,0.0032,-6.439,-2.331,2.858
H29,0.0297,-0.0132,-0.0162,-5.855,2.763,0.557
H30,0.0289,0.0266,0.0361,-3.281,3.537,1.953
H31,0.0023,0.0049,0.0000,-3.148,3.538,-1.382
H32,0.0171,0.0197,-0.0425,-3.335,-1.507,-4.209
H33,-0.0076,0.0268,-0.0024,-3.419,-4.383,-2.516
H34,0.0196,-0.0014,-0.0003,-6.076,-2.196,-2.516